Conformers (calculated, isolated molecules, atoms numbered as in the SMILES, hydrogens last, from a machine-learned potential, ±0.1 kcal/mol)

CC(=O)NCC(=O)CC=O

conformer	shape	ΔE (kcal/mol)
1	C1-C2-N4-C5 178°; C2-N4-C5-C6 86°; N4-C5-C6-O7 166°; C5-C6-C8-C9 75°; C6-C8-C9-O10 -9°	0.00
2	C1-C2-N4-C5 178°; C2-N4-C5-C6 -179°; N4-C5-C6-O7 1°; C5-C6-C8-C9 -122°; C6-C8-C9-O10 133°	0.32
3	C1-C2-N4-C5 -175°; C2-N4-C5-C6 166°; N4-C5-C6-O7 1°; C5-C6-C8-C9 -123°; C6-C8-C9-O10 133°	0.34
4	C1-C2-N4-C5 -179°; C2-N4-C5-C6 -175°; N4-C5-C6-O7 2°; C5-C6-C8-C9 80°; C6-C8-C9-O10 -6°	0.44
5	C1-C2-N4-C5 176°; C2-N4-C5-C6 -61°; N4-C5-C6-O7 -42°; C5-C6-C8-C9 58°; C6-C8-C9-O10 -2°	0.45

COCOC(=N)CC(C)C

conformer	shape	ΔE (kcal/mol)
1	C1-O2-C3-O4 66°; O2-C3-O4-C5 72°; C3-O4-C5-N6 -8°; O4-C5-C7-C8 113°; C5-C7-C8-C9 177°	0.00
2	C1-O2-C3-O4 -65°; O2-C3-O4-C5 -71°; C3-O4-C5-N6 9°; O4-C5-C7-C8 106°; C5-C7-C8-C9 177°	0.19
3	C1-O2-C3-O4 66°; O2-C3-O4-C5 72°; C3-O4-C5-N6 -10°; O4-C5-C7-C8 80°; C5-C7-C8-C9 -68°	0.80
4	C1-O2-C3-O4 65°; O2-C3-O4-C5 72°; C3-O4-C5-N6 -11°; O4-C5-C7-C8 -92°; C5-C7-C8-C9 -69°	0.81
5	C1-O2-C3-O4 69°; O2-C3-O4-C5 -178°; C3-O4-C5-N6 -2°; O4-C5-C7-C8 62°; C5-C7-C8-C9 58°	1.80

O=CC(=O)S

conformer	shape	ΔE (kcal/mol)
1	O1-C2-C3-O4 180°; C2-C3-S5-H7 0°	0.00
2	O1-C2-C3-O4 75°; C2-C3-S5-H7 -178°	6.98

CP(C)[C@@H]1CC[C@H](C(=O)N(C#N)C=O)C1

conformer	shape	ΔE (kcal/mol)
1	C1-P2-C4-C5 -173°; C6-C7-C8-O9 -10°; C7-C8-N10-C11 -3°; C8-N10-C13-O14 -180°	0.00
2	C1-P2-C4-C5 -74°; C6-C7-C8-O9 -106°; C7-C8-N10-C11 0°; C8-N10-C13-O14 179°	0.38
3	C1-P2-C4-C5 171°; C6-C7-C8-O9 -10°; C7-C8-N10-C11 -2°; C8-N10-C13-O14 -179°	1.18
4	C1-P2-C4-C5 70°; C6-C7-C8-O9 -11°; C7-C8-N10-C11 -2°; C8-N10-C13-O14 -179°	1.20
5	C1-P2-C4-C5 72°; C6-C7-C8-O9 -105°; C7-C8-N10-C11 1°; C8-N10-C13-O14 180°	1.54

O=C(O/C=N/O)n1cc([C@@H](CO)NO)nc1NO

conformer	shape	ΔE (kcal/mol)
1	O1-C2-O3-C4 0°; C2-O3-C4-N5 -179°; C4-N5-O6-H20 -180°; O1-C2-N7-C8 176°; C8-C9-C10-C11 -103°; hydrogen bond O18-H···O1 2.03 Å	0.00
2	O1-C2-O3-C4 0°; C2-O3-C4-N5 -179°; C4-N5-O6-H20 -180°; O1-C2-N7-C8 -175°; C8-C9-C10-C11 97°; hydrogen bond O12-H···O14 2.28 Å; hydrogen bond O14-H···N15 2.10 Å; hydrogen bond N17-H···O1 2.07 Å	0.69
3	O1-C2-O3-C4 0°; C2-O3-C4-N5 -179°; C4-N5-O6-H20 180°; O1-C2-N7-C8 176°; C8-C9-C10-C11 55°; hydrogen bond O12-H···O14 2.03 Å; hydrogen bond O14-H···N15 1.99 Å; hydrogen bond O18-H···O1 2.03 Å	0.90
4	O1-C2-O3-C4 0°; C2-O3-C4-N5 178°; C4-N5-O6-H20 180°; O1-C2-N7-C8 175°; C8-C9-C10-C11 -178°; hydrogen bond O12-H···N15 2.16 Å; hydrogen bond O18-H···O1 2.05 Å	1.39
5	O1-C2-O3-C4 -2°; C2-O3-C4-N5 -167°; C4-N5-O6-H20 -180°; O1-C2-N7-C8 -5°; C8-C9-C10-C11 114°; hydrogen bond O12-H···O14 2.01 Å	1.73

CC(=O)NCOC(=O)c1cccc(C(F)(F)F)c1

conformer	shape	ΔE (kcal/mol)
1	C1-C2-N4-C5 -174°; C2-N4-C5-O6 89°; N4-C5-O6-C7 69°; C5-O6-C7-O8 0°; O6-C7-C9-C10 4°	0.00
2	C1-C2-N4-C5 -173°; C2-N4-C5-O6 89°; N4-C5-O6-C7 68°; C5-O6-C7-O8 -1°; O6-C7-C9-C10 -179°	0.09
3	C1-C2-N4-C5 -177°; C2-N4-C5-O6 90°; N4-C5-O6-C7 68°; C5-O6-C7-O8 0°; O6-C7-C9-C10 -178°	0.11
4	C1-C2-N4-C5 -177°; C2-N4-C5-O6 89°; N4-C5-O6-C7 68°; C5-O6-C7-O8 0°; O6-C7-C9-C10 -178°	0.14
5	C1-C2-N4-C5 176°; C2-N4-C5-O6 -86°; N4-C5-O6-C7 -175°; C5-O6-C7-O8 2°; O6-C7-C9-C10 4°	2.96